Bond lengths and angles (computed, gas phase, atoms numbered as in the SMILES, hydrogens last)

**CN(c1ncccn1)c1cc[nH]c1C(=O)N[C@@H]1CCCC[C@@H]1N**

bond: length (Å)
C1-N2: 1.459
N2-C3: 1.379
C3:N4: 1.340
N4:C5: 1.333
C5:C6: 1.385
C6:C7: 1.388
C7:N8: 1.329
N2-C9: 1.419
C9:C10: 1.417
C10:C11: 1.378
C11:N12: 1.359
N12:C13: 1.363
C13-C14: 1.471
C14=O15: 1.227
C14-N16: 1.352
N16-C17: 1.451
C17-C18: 1.527
C18-C19: 1.526
C19-C20: 1.525
C20-C21: 1.525
C21-C22: 1.525
C22-N23: 1.457
N8:C3: 1.343
C13:C9: 1.382
C22-C17: 1.543

angle: value (degrees)
C1-N2-C3: 118.3
C1-N2-C9: 116.4
C3-N2-C9: 119.3
N2-C3-N4: 116.5
N2-C3-N8: 117.1
N4-C3-N8: 126.4
C3-N4-C5: 115.9
N4-C5-C6: 123.0
C5-C6-C7: 115.9
C6-C7-N8: 123.0
C7-N8-C3: 115.9
N2-C9-C10: 126.3
N2-C9-C13: 126.0
C10-C9-C13: 107.7

**CN(c1ncccn1)c1cc[nH]c1C(=O)N[C@@H]1CCCC[C@H]1N**

bond: length (Å)
C1-N2: 1.459
N2-C3: 1.380
C3:N4: 1.339
N4:C5: 1.332
C5:C6: 1.385
C6:C7: 1.388
C7:N8: 1.329
N2-C9: 1.420
C9:C10: 1.417
C10:C11: 1.378
C11:N12: 1.359
N12:C13: 1.363
C13-C14: 1.472
C14=O15: 1.229
C14-N16: 1.350
N16-C17: 1.459
C17-C18: 1.526
C18-C19: 1.525
C19-C20: 1.525
C20-C21: 1.524
C21-C22: 1.522
C22-N23: 1.462
N8:C3: 1.342
C13:C9: 1.382
C22-C17: 1.528

angle: value (degrees)
C1-N2-C3: 118.1
C1-N2-C9: 115.9
C3-N2-C9: 118.9
N2-C3-N4: 116.6
N2-C3-N8: 116.9
N4-C3-N8: 126.4
C3-N4-C5: 115.9
N4-C5-C6: 123.0
C5-C6-C7: 115.8
C6-C7-N8: 123.1
C7-N8-C3: 115.8
N2-C9-C10: 126.2
N2-C9-C13: 126.2
C10-C9-C13: 107.7

**Clc1ccc(/C=N\Cc2ccc(Cl)cc2)cc1**

bond: length (Å)
Cl1-C2: 1.729
C2:C3: 1.389
C3:C4: 1.388
C4:C5: 1.397
C5-C6: 1.483
C6=N7: 1.274
N7-C8: 1.453
C8-C9: 1.511
C9:C10: 1.392
C10:C11: 1.392
C11:C12: 1.386
C12-Cl13: 1.732
C12:C14: 1.389
C14:C15: 1.388
C5:C16: 1.397
C16:C17: 1.389
C17:C2: 1.389
C15:C9: 1.395

angle: value (degrees)
Cl1-C2-C3: 119.4
Cl1-C2-C17: 119.5
C3-C2-C17: 121.2
C2-C3-C4: 118.9
C3-C4-C5: 121.1
C4-C5-C6: 118.0
C4-C5-C16: 118.8
C6-C5-C16: 123.1
C5-C6-N7: 129.9
C6-N7-C8: 120.2
N7-C8-C9: 112.5
C8-C9-C10: 122.1
C8-C9-C15: 119.1
C10-C9-C15: 118.8

**O=C(Nc1nncn1CO[C@@H]1CCCCN1)c1ccccc1**

bond: length (Å)
O1=C2: 1.218
C2-N3: 1.368
N3-C4: 1.388
C4:N5: 1.306
N5:N6: 1.381
N6:C7: 1.302
C7:N8: 1.367
N8-C9: 1.445
C9-O10: 1.404
O10-C11: 1.411
C11-C12: 1.515
C12-C13: 1.528
C13-C14: 1.526
C14-C15: 1.526
C15-N16: 1.465
C2-C17: 1.491
C17:C18: 1.395
C18:C19: 1.390
C19:C20: 1.390
C20:C21: 1.392
C21:C22: 1.388
N8:C4: 1.363
N16-C11: 1.454
C22:C17: 1.394

angle: value (degrees)
O1-C2-N3: 122.7
O1-C2-C17: 122.3
N3-C2-C17: 115.0
C2-N3-C4: 125.1
N3-C4-N5: 122.1
N3-C4-N8: 126.1
N5-C4-N8: 111.4
C4-N5-N6: 107.0
N5-N6-C7: 106.8
N6-C7-N8: 111.6
C7-N8-C9: 126.1
C7-N8-C4: 103.2
C9-N8-C4: 130.6
N8-C9-O10: 107.4

**O=C(Oc1ncns1)[C@@H]1C[C@@H]2CCCC[C@@H]2S1**

bond: length (Å)
O1=C2: 1.200
C2-O3: 1.365
O3-C4: 1.356
C4:N5: 1.299
N5:C6: 1.365
C6:N7: 1.310
N7:S8: 1.651
C2-C9: 1.502
C9-C10: 1.532
C10-C11: 1.528
C11-C12: 1.530
C12-C13: 1.526
C13-C14: 1.524
C14-C15: 1.526
C15-C16: 1.526
C16-S17: 1.817
S8:C4: 1.720
S17-C9: 1.842
C16-C11: 1.531

angle: value (degrees)
O1-C2-O3: 122.7
O1-C2-C9: 127.2
O3-C2-C9: 110.1
C2-O3-C4: 118.4
O3-C4-N5: 119.0
O3-C4-S8: 127.5
N5-C4-S8: 113.5
C4-N5-C6: 107.2
N5-C6-N7: 120.2
C6-N7-S8: 107.9
N7-S8-C4: 91.2
C2-C9-C10: 112.8
C2-C9-S17: 106.9
C10-C9-S17: 107.7